One bond to hydrogen stretched or pressed: calculated positions (Å) and forces (eV/Å, ±0.009); atoms in the order of the SMILES, hydrogens last

| molecule | bond | relaxed length (Å) | length (Å) | force on H, away from its neighbour (eV/Å) | energy above the relaxed shape (eV) |
| --- | --- | --- | --- | --- | --- |
| CC(=O)NCC(=O)/C=C/c1ccc(Cl)cc1 | C1–H17 | 1.090 | 1.416 | -4.563 | 1.008 |
| OCO[SiH2]C(F)(F)F | Si4–H13 | 1.467 | 1.350 | 2.910 | 0.156 |

CC(=O)NCC(=O)/C=C/c1ccc(Cl)cc1

28
positions, forces
C 1.653 4.534 3.514 1.149 -0.933 3.387
C 0.616 3.519 3.105 0.053 -0.095 0.366
O -0.472 3.437 3.652 0.001 0.027 -0.067
N 0.969 2.687 2.096 0.054 0.053 0.001
C 0.077 1.666 1.640 -0.033 -0.006 -0.017
C 0.709 0.894 0.506 -0.017 0.014 0.009
O 1.826 1.165 0.106 0.017 0.005 -0.008
C -0.118 -0.187 -0.065 -0.005 0.013 0.018
C 0.332 -0.911 -1.100 -0.011 -0.035 -0.023
C -0.363 -2.002 -1.778 0.000 0.035 0.024
C -1.622 -2.466 -1.378 -0.003 -0.020 -0.007
C -2.244 -3.503 -2.052 -0.038 -0.001 0.019
C -1.607 -4.088 -3.142 0.007 0.003 -0.001
Cl -2.384 -5.381 -3.984 -0.001 -0.004 -0.002
C -0.360 -3.650 -3.561 0.013 -0.004 -0.022
C 0.253 -2.610 -2.874 0.017 -0.012 -0.013
H 2.115 4.204 4.811 -1.480 1.067 -4.182
H 2.500 4.573 2.834 0.149 -0.073 0.216
H 1.181 5.511 3.567 0.081 -0.042 0.293
H 1.862 2.745 1.637 0.017 -0.011 -0.007
H -0.180 0.969 2.444 0.001 0.003 0.006
H -0.872 2.089 1.297 0.008 -0.005 0.002
H -1.090 -0.354 0.381 0.002 0.000 -0.004
H 1.317 -0.658 -1.479 0.010 0.004 -0.001
H -2.123 -2.021 -0.531 -0.003 0.005 0.006
H -3.215 -3.863 -1.743 0.021 0.010 -0.004
H 0.119 -4.116 -4.409 -0.003 0.005 0.012
H 1.226 -2.262 -3.194 -0.005 -0.003 0.001

OCO[SiH2]C(F)(F)F

13
positions, forces
O 0.423 0.810 -2.003 -0.007 0.000 0.012
C 1.059 -0.230 -1.327 0.025 0.011 0.015
O 1.258 0.068 0.041 0.048 -0.035 -0.043
Si 0.098 0.592 1.057 1.128 -2.459 0.748
C -1.341 -0.683 1.091 0.042 -0.028 0.044
F -2.301 -0.319 1.964 -0.014 0.012 0.001
F -0.931 -1.912 1.455 -0.007 -0.024 -0.001
F -1.939 -0.820 -0.109 -0.016 0.001 -0.027
H 1.043 1.538 -2.094 0.003 0.005 -0.010
H 0.411 -1.097 -1.429 -0.005 -0.006 0.000
H 2.045 -0.440 -1.736 -0.015 -0.001 0.003
H 0.682 0.619 2.401 0.008 -0.025 0.007
H -0.459 1.773 0.715 -1.191 2.548 -0.748